**Conformers, computed (isolated molecules, atoms numbered as in the SMILES, hydrogens last, ±0.4 kJ/mol)**

C1C[C@@H]2CCN[C@@H]3CCN[C@H]3[C@@H]2C1

| conformer | shape | ΔE (kJ/mol) |
| --- | --- | --- |
| 1 | differs in other angles | 0.0 |
| 2 | differs in other angles | 7.4 |
| 3 | differs in other angles | 11.0 |
| 4 | differs in other angles | 21.0 |
| 5 | differs in other angles | 22.6 |

C1C[C@@H]2CCN[C@@H]3CCN[C@H]3[C@H]2C1

| conformer | shape | ΔE (kJ/mol) |
| --- | --- | --- |
| 1 | differs in other angles | 0.0 |
| 2 | differs in other angles | 14.8 |
| 3 | differs in other angles | 18.4 |